## Effects of one substituent, calculated (gas phase, 298.15 K, ±0.02 eV)

### Bond dissociation enthalpy

substituent,molecule,product,bond dissociation enthalpy (eV)
fluoro,CC(C)(C)C1CC(=O)N(F)C1,CC(C)(C)C1[CH]C(=O)N(F)C1 + [H],4.080
methylthio,CSN1CC(C(C)(C)C)CC1=O,CSN1CC(C(C)(C)C)[CH]C1=O + [H],4.090
ethynyl,C#CN1CC(C(C)(C)C)CC1=O,C#CN1CC(C(C)(C)C)[CH]C1=O + [H],4.073
aminomethyl,CC(C)(C)C1CC(=O)N(CN)C1,CC(C)(C)C1[CH]C(=O)N(CN)C1 + [H],4.097
bromo,CC(C)(C)C1CC(=O)N(Br)C1,CC(C)(C)C1[CH]C(=O)N(Br)C1 + [H],4.104
cyclopropyl,CC(C)(C)C1CC(=O)N(C2CC2)C1,CC(C)(C)C1[CH]C(=O)N(C2CC2)C1 + [H],4.100
acetyl,CC(=O)N1CC(C(C)(C)C)CC1=O,CC(=O)N1CC(C(C)(C)C)[CH]C1=O + [H],4.056
dimethylamino,CN(C)N1CC(C(C)(C)C)CC1=O,CN(C)N1CC(C(C)(C)C)[CH]C1=O + [H],4.095
methoxycarbonyl,COC(=O)N1CC(C(C)(C)C)CC1=O,COC(=O)N1CC(C(C)(C)C)[CH]C1=O + [H],4.067
mercapto,CC(C)(C)C1CC(=O)N(S)C1,CC(C)(C)C1[CH]C(=O)N(S)C1 + [H],4.098
methyl,CN1CC(C(C)(C)C)CC1=O,CN1CC(C(C)(C)C)[CH]C1=O + [H],4.099
formyl,CC(C)(C)C1CC(=O)N(C=O)C1,CC(C)(C)C1[CH]C(=O)N(C=O)C1 + [H],4.057
nitro,CC(C)(C)C1CC(=O)N([N+](=O)[O-])C1,CC(C)(C)C1[CH]C(=O)N([N+](=O)[O-])C1 + [H],4.074
acetoxy,CC(=O)ON1CC(C(C)(C)C)CC1=O,CC(=O)ON1CC(C(C)(C)C)[CH]C1=O + [H],4.080
hydroxymethyl,CC(C)(C)C1CC(=O)N(CO)C1,CC(C)(C)C1[CH]C(=O)N(CO)C1 + [H],4.089
phenyl,CC(C)(C)C1CC(=O)N(c2ccccc2)C1,CC(C)(C)C1[CH]C(=O)N(c2ccccc2)C1 + [H],4.058
tert-butyl,CC(C)(C)C1CC(=O)N(C(C)(C)C)C1,CC(C)(C)C1[CH]C(=O)N(C(C)(C)C)C1 + [H],4.089
trifluoromethyl,CC(C)(C)C1CC(=O)N(C(F)(F)F)C1,CC(C)(C)C1[CH]C(=O)N(C(F)(F)F)C1 + [H],4.088
hydroxy,CC(C)(C)C1CC(=O)N(O)C1,CC(C)(C)C1[CH]C(=O)N(O)C1 + [H],4.071
amino,CC(C)(C)C1CC(=O)N(N)C1,CC(C)(C)C1[CH]C(=O)N(N)C1 + [H],4.093

substituent,molecule,product,bond dissociation enthalpy (eV)
H,CN(C=O)CC(C)(C)C,C[N]CC(C)(C)C + [CH]=O,4.010
4-pyridyl,CC(C)(C)CN(C=O)Cc1ccncc1,CC(C)(C)C[N]Cc1ccncc1 + [CH]=O,4.019
2-hydroxyethyl,CC(C)(C)CN(C=O)CCCO,CC(C)(C)C[N]CCCO + [CH]=O,4.083
acetamido,CC(=O)NCN(C=O)CC(C)(C)C,CC(=O)NC[N]CC(C)(C)C + [CH]=O,4.150
silyl,CC(C)(C)CN(C=O)C[SiH3],CC(C)(C)C[N]C[SiH3] + [CH]=O,3.922
nitro,CC(C)(C)CN(C=O)C[N+](=O)[O-],CC(C)(C)C[N]C[N+](=O)[O-] + [CH]=O,4.114

### Proton affinity

substituent,molecule,product,proton affinity (eV)
methyl,Cc1ccc2ccc(S)nc2c1,Cc1ccc2ccc(S)[nH+]c2c1,9.869
formyl,O=Cc1ccc2ccc(S)nc2c1,O=Cc1ccc2ccc(S)[nH+]c2c1,9.546
cyclopropyl,Sc1ccc2ccc(C3CC3)cc2n1,Sc1ccc2ccc(C3CC3)cc2[nH+]1,9.937
benzyl,Sc1ccc2ccc(Cc3ccccc3)cc2n1,Sc1ccc2ccc(Cc3ccccc3)cc2[nH+]1,9.945
acetamido,CC(=O)Nc1ccc2ccc(S)nc2c1,CC(=O)Nc1ccc2ccc(S)[nH+]c2c1,10.015
methoxy,COc1ccc2ccc(S)nc2c1,COc1ccc2ccc(S)[nH+]c2c1,9.910
dimethylamino,CN(C)c1ccc2ccc(S)nc2c1,CN(C)c1ccc2ccc(S)[nH+]c2c1,10.231
ethyl,CCc1ccc2ccc(S)nc2c1,CCc1ccc2ccc(S)[nH+]c2c1,9.885
phenyl,Sc1ccc2ccc(-c3ccccc3)cc2n1,Sc1ccc2ccc(-c3ccccc3)cc2[nH+]1,9.889
hydroxymethyl,OCc1ccc2ccc(S)nc2c1,OCc1ccc2ccc(S)[nH+]c2c1,9.911
vinyl,C=Cc1ccc2ccc(S)nc2c1,C=Cc1ccc2ccc(S)[nH+]c2c1,9.837
bromo,Sc1ccc2ccc(Br)cc2n1,Sc1ccc2ccc(Br)cc2[nH+]1,9.639
amino,Nc1ccc2ccc(S)nc2c1,Nc1ccc2ccc(S)[nH+]c2c1,10.074
isopropyl,CC(C)c1ccc2ccc(S)nc2c1,CC(C)c1ccc2ccc(S)[nH+]c2c1,9.902
fluoro,Fc1ccc2ccc(S)nc2c1,Fc1ccc2ccc(S)[nH+]c2c1,9.635
methylthio,CSc1ccc2ccc(S)nc2c1,CSc1ccc2ccc(S)[nH+]c2c1,9.878
ethynyl,C#Cc1ccc2ccc(S)nc2c1,C#Cc1ccc2ccc(S)[nH+]c2c1,9.726
mercapto,Sc1ccc2ccc(S)nc2c1,Sc1ccc2ccc(S)[nH+]c2c1,9.786
aminomethyl,NCc1ccc2ccc(S)nc2c1,NCc1ccc2ccc(S)[nH+]c2c1,9.959
trifluoromethyl,FC(F)(F)c1ccc2ccc(S)nc2c1,FC(F)(F)c1ccc2ccc(S)[nH+]c2c1,9.489